**Conformers, computed (isolated molecules, atoms numbered as in the SMILES, hydrogens last, ±0.1 kcal/mol)**

COc1nc(N)c[nH]1:

| conformer | shape | relative energy (kcal/mol) |
| --- | --- | --- |
| 1 | C1-O2-C3-N4 -1°; N4-C5-N6-H12 -27° | 0.00 |
| 2 | C1-O2-C3-N4 178°; N4-C5-N6-H12 148° | 5.30 |

C#C[C@@H](NCOC)C(=O)O:

| conformer | shape | relative energy (kcal/mol) |
| --- | --- | --- |
| 1 | C2-C3-N4-C5 -75°; C3-N4-C5-O6 -59°; N4-C5-O6-C7 175°; C2-C3-C8-O9 -140°; C3-C8-O10-H19 176° | 0.00 |
| 2 | C2-C3-N4-C5 -167°; C3-N4-C5-O6 -60°; N4-C5-O6-C7 172°; C2-C3-C8-O9 103°; C3-C8-O10-H19 -180° | 0.62 |
| 3 | C2-C3-N4-C5 -49°; C3-N4-C5-O6 -59°; N4-C5-O6-C7 175°; C2-C3-C8-O9 86°; C3-C8-O10-H19 -4°; hydrogen bond O10-H···N4 2.00 Å | 0.90 |
| 4 | C2-C3-N4-C5 -73°; C3-N4-C5-O6 -58°; N4-C5-O6-C7 177°; C2-C3-C8-O9 -158°; C3-C8-O10-H19 -10° | 1.35 |
| 5 | C2-C3-N4-C5 -82°; C3-N4-C5-O6 -73°; N4-C5-O6-C7 173°; C2-C3-C8-O9 33°; C3-C8-O10-H19 6°; hydrogen bond O10-H···N4 1.94 Å | 1.83 |

FC(F)(F)c1cnc(C2CC2)nc1:

| conformer | shape | relative energy (kcal/mol) |
| --- | --- | --- |
| 1 | F1-C2-C5-C6 112°; N7-C8-C9-C10 -34° | 0.00 |
| 2 | F1-C2-C5-C6 149°; N7-C8-C9-C10 -125° | 5.31 |

CNC[Si](C)(C)c1ccccc1/N=C/c1ccnnc1:

| conformer | shape | relative energy (kcal/mol) |
| --- | --- | --- |
| 1 | C1-N2-C3-Si4 173°; N2-C3-Si4-C5 75°; C3-Si4-C7-C8 126°; C11-C12-N13-C14 -47°; N13-C14-C15-C16 -1° | 0.00 |
| 2 | C1-N2-C3-Si4 179°; N2-C3-Si4-C5 74°; C3-Si4-C7-C8 117°; C11-C12-N13-C14 43°; N13-C14-C15-C16 -178° | 0.60 |
| 3 | C1-N2-C3-Si4 175°; N2-C3-Si4-C5 -173°; C3-Si4-C7-C8 -8°; C11-C12-N13-C14 41°; N13-C14-C15-C16 -179° | 1.04 |
| 4 | C1-N2-C3-Si4 -173°; N2-C3-Si4-C5 176°; C3-Si4-C7-C8 -1°; C11-C12-N13-C14 41°; N13-C14-C15-C16 -179° | 1.11 |

N#C[C@@](O)(C[C@@H]1CO1)Oc1ccccc1:

| conformer | shape | relative energy (kcal/mol) |
| --- | --- | --- |
| 1 | C2-C3-O4-H16 156°; C2-C3-C5-C6 175°; C3-C5-C6-C7 130°; C2-C3-O9-C10 56°; C3-O9-C10-C11 14°; hydrogen bond O4-H···O8 1.92 Å | 0.00 |
| 2 | C2-C3-O4-H16 106°; C2-C3-C5-C6 -73°; C3-C5-C6-C7 21°; C2-C3-O9-C10 54°; C3-O9-C10-C11 20°; hydrogen bond O4-H···O8 1.82 Å | 1.49 |
| 3 | C2-C3-O4-H16 -55°; C2-C3-C5-C6 -177°; C3-C5-C6-C7 -94°; C2-C3-O9-C10 65°; C3-O9-C10-C11 90° | 2.53 |
| 4 | C2-C3-O4-H16 162°; C2-C3-C5-C6 175°; C3-C5-C6-C7 126°; C2-C3-O9-C10 -75°; C3-O9-C10-C11 -144°; hydrogen bond O4-H···O8 1.93 Å | 3.04 |

N#C[C@@](O)(C[C@H]1CO1)Oc1ccccc1:

| conformer | shape | relative energy (kcal/mol) |
| --- | --- | --- |
| 1 | C2-C3-O4-H16 160°; C2-C3-C5-C6 -174°; C3-C5-C6-C7 -36°; C2-C3-O9-C10 58°; C3-O9-C10-C11 84°; hydrogen bond O4-H···O8 1.83 Å | 0.00 |
| 2 | C2-C3-O4-H16 100°; C2-C3-C5-C6 -61°; C3-C5-C6-C7 -133°; C2-C3-O9-C10 56°; C3-O9-C10-C11 15°; hydrogen bond O4-H···O8 1.91 Å | 0.07 |
| 3 | C2-C3-O4-H16 159°; C2-C3-C5-C6 -175°; C3-C5-C6-C7 -33°; C2-C3-O9-C10 49°; C3-O9-C10-C11 61°; hydrogen bond O4-H···O8 1.83 Å | 0.17 |
| 4 | C2-C3-O4-H16 -56°; C2-C3-C5-C6 -59°; C3-C5-C6-C7 93°; C2-C3-O9-C10 65°; C3-O9-C10-C11 91° | 1.02 |
| 5 | C2-C3-O4-H16 -52°; C2-C3-C5-C6 62°; C3-C5-C6-C7 -151°; C2-C3-O9-C10 63°; C3-O9-C10-C11 89° | 1.80 |